# Conformers (computed, gas phase, atoms numbered as in the SMILES, hydrogens last, ±0.4 kJ/mol)

## C=C/C=C\O[C@@H](F)C=C

conformer: shape | energy above the lowest (kJ/mol)
1: C1-C2-C3-C4 -179°; C3-C4-O5-C6 180°; C4-O5-C6-F7 71°; O5-C6-C8-C9 126° | 0.0
2: C1-C2-C3-C4 -179°; C3-C4-O5-C6 -175°; C4-O5-C6-F7 72°; O5-C6-C8-C9 -127° | 1.0
3: C1-C2-C3-C4 -178°; C3-C4-O5-C6 -176°; C4-O5-C6-F7 72°; O5-C6-C8-C9 13° | 1.3
4: C1-C2-C3-C4 179°; C3-C4-O5-C6 -166°; C4-O5-C6-F7 -58°; O5-C6-C8-C9 17° | 4.1

## C=C/C=C\OCC=C

1: C1-C2-C3-C4 -179°; C3-C4-O5-C6 -171°; C4-O5-C6-C7 79°; O5-C6-C7-C8 2° | 0.0
2: C1-C2-C3-C4 179°; C3-C4-O5-C6 178°; C4-O5-C6-C7 69°; O5-C6-C7-C8 -128° | 1.1
3: C1-C2-C3-C4 178°; C3-C4-O5-C6 167°; C4-O5-C6-C7 175°; O5-C6-C7-C8 -2° | 2.6
4: C1-C2-C3-C4 -180°; C3-C4-O5-C6 -169°; C4-O5-C6-C7 -172°; O5-C6-C7-C8 -125° | 3.3

## C=CC[C@@H](C=C)O/C=C/CC#N

1: C1-C2-C3-C4 -121°; C2-C3-C4-C5 173°; C3-C4-C5-C6 111°; C3-C4-O7-C8 158°; C4-O7-C8-C9 6° | 0.0
2: C1-C2-C3-C4 -120°; C2-C3-C4-C5 174°; C3-C4-C5-C6 111°; C3-C4-O7-C8 159°; C4-O7-C8-C9 5° | 0.8
3: C1-C2-C3-C4 119°; C2-C3-C4-C5 -60°; C3-C4-C5-C6 -109°; C3-C4-O7-C8 163°; C4-O7-C8-C9 -1° | 2.2
4: C1-C2-C3-C4 118°; C2-C3-C4-C5 172°; C3-C4-C5-C6 112°; C3-C4-O7-C8 156°; C4-O7-C8-C9 8° | 2.3
5: C1-C2-C3-C4 124°; C2-C3-C4-C5 -61°; C3-C4-C5-C6 116°; C3-C4-O7-C8 156°; C4-O7-C8-C9 8° | 3.0

## C=CC[C@@H](C=C)O/C=C\CC#N

1: C1-C2-C3-C4 -118°; C2-C3-C4-C5 178°; C3-C4-C5-C6 -119°; C3-C4-O7-C8 169°; C4-O7-C8-C9 179° | 0.0
2: C1-C2-C3-C4 -120°; C2-C3-C4-C5 174°; C3-C4-C5-C6 114°; C3-C4-O7-C8 159°; C4-O7-C8-C9 -179° | 0.3
3: C1-C2-C3-C4 117°; C2-C3-C4-C5 64°; C3-C4-C5-C6 -119°; C3-C4-O7-C8 170°; C4-O7-C8-C9 175° | 0.5
4: C1-C2-C3-C4 119°; C2-C3-C4-C5 -61°; C3-C4-C5-C6 -120°; C3-C4-O7-C8 169°; C4-O7-C8-C9 162° | 1.5
5: C1-C2-C3-C4 119°; C2-C3-C4-C5 -180°; C3-C4-C5-C6 -5°; C3-C4-O7-C8 -64°; C4-O7-C8-C9 146° | 2.1